# Reaction enthalpies from bond strengths (calculated, isolated molecules, 298.15 K, bond dissociation enthalpies in kJ/mol, ±2 kJ/mol)

C#CCC(C)S(C)(=O)=O + C → C#CC + CC(C)S(C)(=O)=O; broken C-C in C#CCC(C)S(C)(=O)=O 518, C-H in C 438; formed C-C in C#CC 528, C-H in CC(C)S(C)(=O)=O 423; ΔH 956 - 951 = 5 kJ/mol